Calculated bond strengths of CC(O)C(C)O (gas phase, 298.15 K, ±0.4 kcal/mol)

| bond | radicals formed | bond dissociation enthalpy (kcal/mol) |
| --- | --- | --- |
| C-C | C[CH]O + C[CH]O | 84.6 |
| C-C | [CH3] + CC(O)[CH]O | 88.1 |
| C-H | C[C](O)C(C)O + [H] | 93.5 |
| C-O | C[CH]C(C)O + [OH] | 97.3 |
| C-H | [CH2]C(O)C(C)O + [H] | 102.3 |
| O-H | CC([O])C(C)O + [H] | 105.8 |